Computed bond lengths and angles of C1CC[C@@]23CCS[C@H]2CO[C@@H]3C1 (gas phase, atoms numbered as in the SMILES, hydrogens last)

bond: length (Å)
C1-C2: 1.547
C2-C3: 1.550
C3-C4: 1.532
C4-C5: 1.536
C5-C6: 1.563
C6-S7: 1.863
S7-C8: 1.797
C8-C9: 1.517
C9-O10: 1.444
O10-C11: 1.427
C11-C12: 1.501
C12-C1: 1.546
C8-C4: 1.535
C11-C4: 1.537

angle: value (degrees)
C2-C1-C12: 115.4
C1-C2-C3: 117.2
C2-C3-C4: 106.4
C3-C4-C5: 107.0
C3-C4-C8: 124.0
C3-C4-C11: 103.0
C5-C4-C8: 98.2
C5-C4-C11: 127.5
C8-C4-C11: 99.3
C4-C5-C6: 104.0
C5-C6-S7: 109.9
C6-S7-C8: 85.8
S7-C8-C9: 136.2
S7-C8-C4: 104.7